**Enthalpies of isomers (computed, gas phase, 298.15 K)**

C15H19NO4S (±0.9 kcal/mol)

isomer	enthalpy above the lowest of these (kcal/mol)
O=C(O)[C@@H](Cc1ccccc1)N[C@@H]1SCCC[C@@H]1C(=O)O	0.0
O=C(O)[C@H]1CC[C@H](S(=O)(=O)c2cccc3c2CCCN3)C1	18.9
O=C(CCO[C@H]1CCSO1)O[C@@H]1CCc2cccnc2C1	41.1

C15H21N3O2S (±0.3 kcal/mol)

isomer	enthalpy above the lowest of these (kcal/mol)
O=C(Nc1ccns1)N[C@H]1O[C@H]2CCC[C@H]2[C@H]2CCC[C@@H]21	0.0
O=C(Nc1ccns1)N[C@H]1O[C@H]2CCC[C@@H]2[C@H]2CCC[C@@H]21	2.6
O=C(Nc1ccns1)N[C@H]1O[C@H]2CCC[C@@H]2[C@H]2CCC[C@H]21	2.9
O=C(Nc1ccns1)N[C@H]1O[C@H]2CCC[C@@H]2[C@@H]2CCC[C@H]21	10.6

C14H24BN5O4 (±1 kcal/mol)

isomer	enthalpy above the lowest of these (kcal/mol)
CN[C@]12C[C@@H](OC)CCCC[C@H]1[C@H](B(O)O)N2/C=N\c1nnco1	0.0
CCO[C@H]1C[C@H]2C[C@@]2([C@@](C)(OCNN)c2nccnn2)[C@H]1B(O)O	26.9

C11H22NP (±0.2 kcal/mol)

isomer	enthalpy above the lowest of these (kcal/mol)
CP(C)[C@H]1CC[C@@H]2CCC[C@@H]2NC1	0.0
CP(C)[C@H]1CC[C@@H]2CCC[C@H]2NC1	0.8
CP(C)[C@H]1CC[C@H]2CCC[C@@H]2NC1	0.8
CP(C)[C@H]1CC[C@H]2CCC[C@H]2NC1	1.3

C6H10F3O2P (±0.5 kcal/mol)

isomer	enthalpy above the lowest of these (kcal/mol)
CP(C)/C=C/[C@H](O)OC(F)(F)F	0.0
CP(C)[C@H](O)/C=C\OC(F)(F)F	7.1

C9H10O4 (±0.2 kcal/mol)

isomer	enthalpy above the lowest of these (kcal/mol)
C=C/C=C(/C(C)=O)C(=O)C(=O)OC	0.0
C=C/C=C(\C(C)=O)C(=O)C(=O)OC	1.5

C5H9F2N (±0.4 kcal/mol)

isomer	enthalpy above the lowest of these (kcal/mol)
F[C@H]1CCC[C@@H](F)N1	0.0
FC(F)[C@H]1CCCN1	11.5
CN(C)/C=C/C(F)F	27.6
C=CN(C)CC(F)F	29.1
FC1CCN(F)CC1	50.2

C13H20FN3O3S2 (±0.3 kcal/mol)

isomer	enthalpy above the lowest of these (kcal/mol)
C=C[C@]12CCN[C@@](C=O)(S(=O)(=O)N[C@]3(F)CCNS3)C[C@H]1C2	0.0
C=C[C@]12CCN[C@](C=O)(S(=O)(=O)N[C@@]3(F)CCNS3)C[C@H]1C2	2.1
C=C[C@]12CCN[C@](C=O)(S(=O)(=O)N[C@@]3(F)CCNS3)C[C@@H]1C2	13.5
C=C[C@]12CCN[C@](C=O)(S(=O)(=O)N[C@]3(F)CCNS3)C[C@@H]1C2	15.8